Computed bond lengths and angles (gas phase, atoms numbered as in the SMILES, hydrogens last):

C#C[C@@H]1CC[C@@H](NC(=O)N[C@@H]2CCCN2)CC[C@H]1F

bond,length (Å)
C1#C2,1.205
C2-C3,1.464
C3-C4,1.540
C4-C5,1.526
C5-C6,1.523
C6-N7,1.453
N7-C8,1.363
C8=O9,1.220
C8-N10,1.389
N10-C11,1.438
C11-C12,1.530
C12-C13,1.542
C13-C14,1.547
C14-N15,1.466
C6-C16,1.530
C16-C17,1.527
C17-C18,1.514
C18-F19,1.397
C18-C3,1.530
N15-C11,1.468

angle,value (degrees)
C1-C2-C3,178.2
C2-C3-C4,111.3
C2-C3-C18,109.6
C4-C3-C18,113.7
C3-C4-C5,113.3
C4-C5-C6,116.4
C5-C6-N7,107.4
C5-C6-C16,115.0
N7-C6-C16,111.3
C6-N7-C8,119.8
N7-C8-O9,124.2
N7-C8-N10,114.3
O9-C8-N10,121.5
C8-N10-C11,122.3

C#C[C@@H]1CC[C@@H](NC(=O)N[C@H]2CCCN2)CC[C@H]1F

bond,length (Å)
C1#C2,1.205
C2-C3,1.462
C3-C4,1.537
C4-C5,1.528
C5-C6,1.534
C6-N7,1.458
N7-C8,1.377
C8=O9,1.220
C8-N10,1.376
N10-C11,1.459
C11-C12,1.546
C12-C13,1.533
C13-C14,1.526
C14-N15,1.469
C6-C16,1.528
C16-C17,1.527
C17-C18,1.512
C18-F19,1.399
C18-C3,1.532
N15-C11,1.463

angle,value (degrees)
C1-C2-C3,178.3
C2-C3-C4,113.0
C2-C3-C18,110.6
C4-C3-C18,113.0
C3-C4-C5,117.0
C4-C5-C6,116.7
C5-C6-N7,110.4
C5-C6-C16,114.3
N7-C6-C16,110.0
C6-N7-C8,118.9
N7-C8-O9,123.3
N7-C8-N10,114.3
O9-C8-N10,122.4
C8-N10-C11,117.7

C#C[C@@H]1CC[C@H](NC(=O)N[C@@H]2CCCN2)CC[C@H]1F

bond,length (Å)
C1#C2,1.205
C2-C3,1.465
C3-C4,1.538
C4-C5,1.527
C5-C6,1.531
C6-N7,1.454
N7-C8,1.362
C8=O9,1.220
C8-N10,1.390
N10-C11,1.438
C11-C12,1.527
C12-C13,1.539
C13-C14,1.551
C14-N15,1.468
C6-C16,1.528
C16-C17,1.527
C17-C18,1.516
C18-F19,1.394
C18-C3,1.526
N15-C11,1.468

angle,value (degrees)
C1-C2-C3,177.7
C2-C3-C4,110.2
C2-C3-C18,109.4
C4-C3-C18,114.4
C3-C4-C5,113.4
C4-C5-C6,115.1
C5-C6-N7,111.8
C5-C6-C16,114.3
N7-C6-C16,107.2
C6-N7-C8,120.0
N7-C8-O9,124.2
N7-C8-N10,114.2
O9-C8-N10,121.5
C8-N10-C11,122.3